Computed reaction energies (gas phase, 298.15 K, machine-learned potential, ±0.03 eV)

reaction	type	reaction enthalpy (eV)	ΔG (eV)
CCOC(=O)C(N)OC + C (methane) -> CCOC=O + COC(C)N	exchange of groups with methane	0.215	0.120
CCOC(=O)C(N)OC + O (water) -> CCO (ethanol) + COC(N)C(=O)O	hydrolysis of the C(=O)-O bond	0.221	0.154
CCOC(=O)C(N)OC + C (methane) -> CCOC(C)=O (ethyl acetate) + COCN	exchange of groups with methane	0.071	-0.058
CCOC(=O)C(N)OC + ClCl (chlorine) -> COC(N)C(=O)OC(C)Cl + Cl (hydrogen chloride)	chlorination of a saturated carbon	-1.331	-1.287
CCOC(=O)C(N)OC + ClCl (chlorine) -> COC(N)C(=O)OCCCl + Cl (hydrogen chloride)	chlorination of a saturated carbon	-1.156	-1.132
CCOC(=O)C(N)S + ClCl (chlorine) -> CC(Cl)OC(=O)C(N)S + Cl (hydrogen chloride)	chlorination of a saturated carbon	-1.300	-1.264
CCOC(=O)C(N)S + ClCl (chlorine) -> NC(S)C(=O)OCCCl + Cl (hydrogen chloride)	chlorination of a saturated carbon	-1.079	-1.046
CCOC(=O)C(N)S + C (methane) -> CC (ethane) + COC(=O)C(N)S	exchange of groups with methane	0.248	0.207
CCOC(=O)C(N)S + O (water) -> CCO (ethanol) + NC(S)C(=O)O	hydrolysis of the C(=O)-O bond	0.239	0.180
CCOC(=O)C(N)S + C (methane) -> CC(N)S + CCOC=O	exchange of groups with methane	0.319	0.221